**Enthalpies of homolysis, calculated (isolated molecules, 298.15 K, some bonds left out, ±0.5 kcal/mol)**

CC(=O)C1CCCC(C)C1

| bond | radicals formed | enthalpy of homolysis (kcal/mol) |
| --- | --- | --- |
| C-C | acetyl radical (C[C]=O) + CC1C[CH]CCC1 | 82.3 |
| C-C | methyl radical ([CH3]) + CC1CCCC([C]=O)C1 | 83.8 |
| C-H | CC(=O)[C]1CCCC(C)C1 + hydrogen atom ([H]) | 88.6 |
| C-C | CC(=O)C1C[CH]CCC1 + methyl radical ([CH3]) | 89.2 |
| C-H | [CH2]C(=O)C1CCCC(C)C1 + hydrogen atom ([H]) | 96.0 |
| C-H | C[C]1CCCC(C(C)=O)C1 + hydrogen atom ([H]) | 97.2 |
| C-H | CC(=O)C1C[CH]CC(C)C1 + hydrogen atom ([H]) | 98.8 |
| C-H | CC(=O)C1[CH]CCC(C)C1 + hydrogen atom ([H]) | 99.1 |
| C-H | CC(=O)C1CC[CH]C(C)C1 + hydrogen atom ([H]) | 99.6 |
| C-H | CC(=O)C1[CH]C(C)CCC1 + hydrogen atom ([H]) | 99.8 |
| C-H | [CH2]C1CCCC(C(C)=O)C1 + hydrogen atom ([H]) | 102.1 |

CC(=O)C1CCCC(CO)C1

| bond | radicals formed | enthalpy of homolysis (kcal/mol) |
| --- | --- | --- |
| C-C | acetyl radical (C[C]=O) + OCC1C[CH]CCC1 | 82.5 |
| C-C | methyl radical ([CH3]) + O=[C]C1CCCC(CO)C1 | 84.0 |
| C-C | CC(=O)C1C[CH]CCC1 + [CH2]O | 85.9 |
| C-H | CC(=O)[C]1CCCC(CO)C1 + hydrogen atom ([H]) | 88.5 |
| C-O | [CH2]C1CCCC(C(C)=O)C1 + hydroxyl radical ([OH]) | 94.6 |
| C-H | CC(=O)C1CCCC([CH]O)C1 + hydrogen atom ([H]) | 95.1 |
| C-H | [CH2]C(=O)C1CCCC(CO)C1 + hydrogen atom ([H]) | 95.8 |
| C-H | CC(=O)C1CCC[C](CO)C1 + hydrogen atom ([H]) | 97.9 |
| C-H | CC(=O)C1[CH]CCC(CO)C1 + hydrogen atom ([H]) | 99.0 |
| C-H | CC(=O)C1[CH]C(CO)CCC1 + hydrogen atom ([H]) | 99.0 |
| C-H | CC(=O)C1C[CH]CC(CO)C1 + hydrogen atom ([H]) | 99.3 |
| C-H | CC(=O)C1CC[CH]C(CO)C1 + hydrogen atom ([H]) | 99.3 |
| O-H | CC(=O)C1CCCC(C[O])C1 + hydrogen atom ([H]) | 104.8 |

CC(=O)C1CCCC(Cl)C1

| bond | radicals formed | enthalpy of homolysis (kcal/mol) |
| --- | --- | --- |
| C-C | acetyl radical (C[C]=O) + ClC1C[CH]CCC1 | 82.2 |
| C-C | methyl radical ([CH3]) + O=[C]C1CCCC(Cl)C1 | 84.5 |
| C-Cl | CC(=O)C1C[CH]CCC1 + chlorine atom ([Cl]) | 86.1 |
| C-H | CC(=O)[C]1CCCC(Cl)C1 + hydrogen atom ([H]) | 89.5 |
| C-H | [CH2]C(=O)C1CCCC(Cl)C1 + hydrogen atom ([H]) | 96.1 |
| C-H | CC(=O)C1CCC[C](Cl)C1 + hydrogen atom ([H]) | 96.8 |
| C-H | CC(=O)C1CC[CH]C(Cl)C1 + hydrogen atom ([H]) | 98.2 |
| C-H | CC(=O)C1[CH]C(Cl)CCC1 + hydrogen atom ([H]) | 98.3 |
| C-H | CC(=O)C1[CH]CCC(Cl)C1 + hydrogen atom ([H]) | 99.1 |
| C-H | CC(=O)C1C[CH]CC(Cl)C1 + hydrogen atom ([H]) | 99.6 |

CC(=O)C1CCCC(OO)C1

| bond | radicals formed | enthalpy of homolysis (kcal/mol) |
| --- | --- | --- |
| O-O | CC(=O)C1CCCC([O])C1 + hydroxyl radical ([OH]) | 45.3 |
| C-O | CC(=O)C1C[CH]CCC1 + [O]O | 72.0 |
| C-C | acetyl radical (C[C]=O) + OOC1C[CH]CCC1 | 82.5 |
| C-C | methyl radical ([CH3]) + O=[C]C1CCCC(OO)C1 | 82.5 |
| O-H | CC(=O)C1CCCC(O[O])C1 + hydrogen atom ([H]) | 85.0 |
| C-H | CC(=O)[C]1CCCC(OO)C1 + hydrogen atom ([H]) | 89.2 |
| C-H | CC(=O)C1[CH]CCC(OO)C1 + hydrogen atom ([H]) | 95.8 |
| C-H | [CH2]C(=O)C1CCCC(OO)C1 + hydrogen atom ([H]) | 96.0 |
| C-H | CC(=O)C1C[CH]CC(OO)C1 + hydrogen atom ([H]) | 96.4 |
| C-H | CC(=O)C1CC[CH]C(OO)C1 + hydrogen atom ([H]) | 99.4 |
| C-H | CC(=O)C1[CH]C(OO)CCC1 + hydrogen atom ([H]) | 100.4 |